Isomers, calculated (gas phase, 298.15 K)

C9H15NO (±0.9 kJ/mol):

isomer: ΔH relative to the lowest isomer listed (kJ/mol)
- COC/N=C/C=C/C1CCC1: 0
- COC/N=C/C=C\C1CCC1: 7
- COC/N=C\C=C\C1CCC1: 14
- COC/N=C\C=C/C1CCC1: 22

C8H13NO2 (±2 kJ/mol):

- CC(=O)[C@@H]1CC[C@H](C(N)=O)C1: 0
- CC(=O)[C@@H]1CCN(C)C(=O)C1: 37
- CC(=O)N[C@@H]1CCC[C@H]1C=O: 46

C15H21N3O (±3 kJ/mol):

- O=C(N[C@@H]1CCNC1)N[C@H]1CCCc2ccccc21: 0
- O=C(Nc1cccnc1)[C@@H]1CCC[C@@H]2CCN[C@@H]2C1: 60

C11H12OS (±1 kJ/mol):

- C=C[C@@H](O)S/C=C/c1ccccc1: 0
- C=C[C@@H](O)S/C=C\c1ccccc1: 2